Bonds broken and formed, calculated (isolated molecules, 298.15 K, bond dissociation enthalpies in kJ/mol, machine-learned potential, ±2 kJ/mol)

CC(C)C1C(=O)NC(=O)C1N(C)C + CCl → C + CC(C)C1(Cl)C(=O)NC(=O)C1N(C)C; broken H-C in CC(C)C1C(=O)NC(=O)C1N(C)C 380, C-Cl in CCl 350; formed H-C in C 438, C-Cl in CC(C)C1(Cl)C(=O)NC(=O)C1N(C)C 295; ΔH 730 - 733 = -3 kJ/mol

CC(C)N1CCC(C(C)(C)C)CC1 + [H][H] → CC(C)C1CCN(C(C)C)CC1 + C; broken C-C in CC(C)N1CCC(C(C)(C)C)CC1 359, H-H in [H][H] 435; formed C-H in CC(C)C1CCN(C(C)C)CC1 405, C-H in C 438; ΔH 794 - 843 = -49 kJ/mol

CC(=O)OC1CCN(C(C)=O)CC1 + S → CS + CC(=O)OC1CCN(C=O)CC1; broken C-C in CC(=O)OC1CCN(C(C)=O)CC1 360, S-H in S 380; formed C-S in CS 311, C-H in CC(=O)OC1CCN(C=O)CC1 395; ΔH 740 - 706 = 34 kJ/mol